# Bond strengths (calculated, isolated molecules, 298.15 K, from a machine-learned potential, ±0.02 eV)

## C[Si](C)(C)N1CC1

bond	radicals formed	bond dissociation enthalpy (eV)
C-Si	[CH3] + C[Si](C)N1CC1	3.984
N-Si	C[Si](C)C + C1C[N]1	4.222
C-H	[CH2][Si](C)(C)N1CC1 + [H]	4.401
C-H	C[Si](C)(C)N1[CH]C1 + [H]	4.423

## C[Si](C)(C)N1CC1CCl

bond	radicals formed	bond dissociation enthalpy (eV)
C-Si	[CH3] + C[Si](C)N1CC1CCl	3.998
N-Si	C[Si](C)C + ClCC1C[N]1	4.336
C-C	C[Si](C)(C)N1[CH]C1 + [CH2]Cl	4.042
C-Cl	[CH2]C1CN1[Si](C)(C)C + [Cl]	3.605
C-H	[CH2][Si](C)(C)N1CC1CCl + [H]	4.377
C-H	C[Si](C)(C)N1[CH]C1CCl + [H]	4.394
C-H	C[Si](C)(C)N1C[C]1CCl + [H]	4.368
C-H	C[Si](C)(C)N1CC1[CH]Cl + [H]	4.203

## Cc1ccc(C2CN2Cc2ccccc2)cc1

bond	radicals formed	bond dissociation enthalpy (eV)
C-C	[CH3] + [c]1ccc(C2CN2Cc2ccccc2)cc1	4.481
C-C	Cc1cc[c]cc1 + [CH]1CN1Cc1ccccc1	4.823
C-N	Cc1ccc(C2C[N]2)cc1 + [CH2]c1ccccc1	2.976
C-C	[CH2]N1CC1c1ccc(C)cc1 + [c]1ccccc1	4.297
C-H	[CH2]c1ccc(C2CN2Cc2ccccc2)cc1 + [H]	3.863
C-H	Cc1[c]cc(C2CN2Cc2ccccc2)cc1 + [H]	4.881
C-H	Cc1c[c]c(C2CN2Cc2ccccc2)cc1 + [H]	4.886
C-H	Cc1ccc([C]2CN2Cc2ccccc2)cc1 + [H]	4.193
C-H	Cc1ccc(C2[CH]N2Cc2ccccc2)cc1 + [H]	4.544
C-H	Cc1ccc(C2CN2[CH]c2ccccc2)cc1 + [H]	3.613
C-H	Cc1ccc(C2CN2Cc2[c]cccc2)cc1 + [H]	4.869
C-H	Cc1ccc(C2CN2Cc2c[c]ccc2)cc1 + [H]	4.876
C-H	Cc1ccc(C2CN2Cc2cc[c]cc2)cc1 + [H]	4.891

## ClCN1CC1

bond	radicals formed	bond dissociation enthalpy (eV)
C-Cl	[Cl] + [CH2]N1CC1	3.593
C-N	[CH2]Cl + C1C[N]1	3.478
C-H	Cl[CH]N1CC1 + [H]	4.178
C-H	ClCN1[CH]C1 + [H]	4.570

## ClCN1CC1c1cccs1

bond	radicals formed	bond dissociation enthalpy (eV)
C-Cl	[Cl] + [CH2]N1CC1c1cccs1	3.584
C-N	[CH2]Cl + c1csc(C2C[N]2)c1	3.528
C-C	ClCN1[CH]C1 + [c]1cccs1	4.973
C-H	Cl[CH]N1CC1c1cccs1 + [H]	4.181
C-H	ClCN1[CH]C1c1cccs1 + [H]	4.585
C-H	ClCN1C[C]1c1cccs1 + [H]	4.141
C-H	ClCN1CC1c1[c]ccs1 + [H]	5.053
C-H	ClCN1CC1c1c[c]cs1 + [H]	5.000
C-H	ClCN1CC1c1cc[c]s1 + [H]	5.103